## Conformers, calculated (gas phase, atoms numbered as in the SMILES, hydrogens last, from a machine-learned potential, ±0.1 kcal/mol)

### C=C[C@@H]1C[C@@H](CO)[C@H]1OC

conformer,shape,ΔE (kcal/mol)
1,C1-C2-C3-C4 -127°; C4-C5-C6-O7 170°; C5-C6-O7-H20 -59°; C5-C8-O9-C10 176°; hydrogen bond O7-H···O9 2.06 Å,0.00
2,C1-C2-C3-C4 -127°; C4-C5-C6-O7 51°; C5-C6-O7-H20 67°; C5-C8-O9-C10 179°; hydrogen bond O7-H···O9 2.11 Å,0.45
3,C1-C2-C3-C4 -130°; C4-C5-C6-O7 51°; C5-C6-O7-H20 65°; C5-C8-O9-C10 -85°; hydrogen bond O7-H···O9 2.12 Å,1.23
4,C1-C2-C3-C4 -133°; C4-C5-C6-O7 44°; C5-C6-O7-H20 56°; C5-C8-O9-C10 178°; hydrogen bond O7-H···O9 1.98 Å,2.39

### C=C[C@@H]1C[C@H](CO)[C@@H]1OC

conformer,shape,ΔE (kcal/mol)
1,C1-C2-C3-C4 -126°; C4-C5-C6-O7 -44°; C5-C6-O7-H20 -55°; C5-C8-O9-C10 172°; hydrogen bond O7-H···O9 1.97 Å,0.00
2,C1-C2-C3-C4 7°; C4-C5-C6-O7 -43°; C5-C6-O7-H20 -54°; C5-C8-O9-C10 174°; hydrogen bond O7-H···O9 1.97 Å,0.65
3,C1-C2-C3-C4 -126°; C4-C5-C6-O7 -163°; C5-C6-O7-H20 69°; C5-C8-O9-C10 173°; hydrogen bond O7-H···O9 2.30 Å,0.65

### C=C[C@@H]1C[C@H](CO)[C@H]1OC

conformer,shape,ΔE (kcal/mol)
1,C1-C2-C3-C4 -127°; C4-C5-C6-O7 -172°; C5-C6-O7-H20 34°; C5-C8-O9-C10 179°,0.00
2,C1-C2-C3-C4 -127°; C4-C5-C6-O7 -51°; C5-C6-O7-H20 -178°; C5-C8-O9-C10 -180°,0.17
3,C1-C2-C3-C4 111°; C4-C5-C6-O7 -173°; C5-C6-O7-H20 34°; C5-C8-O9-C10 180°,0.90
4,C1-C2-C3-C4 -127°; C4-C5-C6-O7 68°; C5-C6-O7-H20 63°; C5-C8-O9-C10 179°,1.03
5,C1-C2-C3-C4 -126°; C4-C5-C6-O7 70°; C5-C6-O7-H20 180°; C5-C8-O9-C10 178°,1.05

### C=CC[C@@H](N)C(=O)NCC(F)F

conformer,shape,ΔE (kcal/mol)
1,C1-C2-C3-C4 -114°; C2-C3-C4-N5 65°; C3-C4-N5-H19 -157°; C3-C4-C6-O7 72°; C4-C6-N8-C9 175°,0.00
2,C1-C2-C3-C4 -113°; C2-C3-C4-N5 66°; C3-C4-N5-H19 43°; C3-C4-C6-O7 40°; C4-C6-N8-C9 -175°,0.92
3,C1-C2-C3-C4 109°; C2-C3-C4-N5 -61°; C3-C4-N5-H19 -83°; C3-C4-C6-O7 41°; C4-C6-N8-C9 -173°,1.39
4,C1-C2-C3-C4 11°; C2-C3-C4-N5 69°; C3-C4-N5-H19 -159°; C3-C4-C6-O7 72°; C4-C6-N8-C9 175°,1.46

### CN(C)[C@@H]1CCN(S)C1

conformer,shape,ΔE (kcal/mol)
1,C1-N2-C4-C5 -66°; C6-N7-S8-H21 -62°,0.00
2,C1-N2-C4-C5 -176°; C6-N7-S8-H21 66°,0.89
3,C1-N2-C4-C5 -67°; C6-N7-S8-H21 63°,0.97
4,C1-N2-C4-C5 60°; C6-N7-S8-H21 -64°,1.83
5,C1-N2-C4-C5 -180°; C6-N7-S8-H21 -116°,2.74

### N#C[C@@H]1CCC[C@H](C(F)(F)F)O1

conformer,shape,ΔE (kcal/mol)
1,C6-C7-C8-F9 -59°; C2 on C3 equatorial; C8 on C7 equatorial,0.00
2,C6-C7-C8-F9 -63°,5.00
3,C6-C7-C8-F9 -176°,5.26
4,C6-C7-C8-F9 177°,5.99